Calculated electron affinities of radicals (gas phase, 298.15 K, ±0.6 kcal/mol)

| radical | anion | electron affinity (kcal/mol) |
| --- | --- | --- |
| CC(C)(C)CC=CC(=O)[CH]Br | CC(C)(C)CC=CC(=O)[CH-]Br | 53.1 |
| CC(C)(C)[CH]C(=O)C=CCS | CC(C)(C)[CH-]C(=O)C=CCS | 53.3 |
| CC(C)(C)[CH]C(=O)C=CC[N+](=O)[O-] | CC(C)(C)[CH-]C(=O)C=CC[N+](=O)[O-] | 58.2 |
| [CH2]S(=O)(=O)CC=CC(=O)CC(C)(C)C | [CH2-]S(=O)(=O)CC=CC(=O)CC(C)(C)C | 59.9 |
| CC(C)(C)CC(=O)C=CC[S] | CC(C)(C)CC(=O)C=CC[S-] | 60.6 |
| CC(C)(C)[CH]C(=O)C=CCS(C)(=O)=O | CC(C)(C)[CH-]C(=O)C=CCS(C)(=O)=O | 63.4 |
| CC(C)(C)CC(=O)C=C[CH]S(C)(=O)=O | CC(C)(C)CC(=O)C=C[CH-]S(C)(=O)=O | 67.0 |